Calculated geometry (gas phase, Å, at the energy minimum)

31
C8H18BNO3
N 0.71 0.40 0.09
C -1.89 1.98 0.02
B 2.41 -2.72 1.58
H -1.91 -1.22 -1.28
H 2.31 1.65 0.69
C 1.91 -1.22 1.48
H -1.47 2.95 -0.25
H -3.15 1.40 -2.34
C 1.25 1.47 0.91
C -2.14 -0.43 -0.57
H 2.78 -0.55 1.52
H 1.15 1.25 1.97
H -3.23 -0.33 -0.51
H 3.49 -3.94 2.61
C -0.00 0.77 -1.13
H 0.70 2.38 0.70
H -2.98 2.09 0.07
C 1.06 -0.90 0.28
C -2.06 1.30 -2.37
H 1.44 -3.27 0.06
H -1.78 -0.74 0.41
H -1.64 2.25 -2.69
H 0.22 0.00 -1.88
O 3.25 -3.01 2.62
H 0.41 1.72 -1.48
O 0.68 -1.77 -0.50
H 1.35 -0.98 2.39
C -1.53 0.90 -0.99
H -1.82 0.54 -3.12
H -1.55 1.71 1.02
O 2.03 -3.68 0.72
SMILES: CN(CC(C)(C)C)C(=O)CB(O)O

18
C4H11OPS
H 0.61 -2.15 1.55
H -1.33 1.86 -2.97
P 0.91 -0.13 0.17
C -0.97 0.98 -2.43
H 1.23 -2.54 -0.07
C 0.87 0.74 1.78
H 2.31 -1.85 1.14
O -1.22 2.25 -0.13
C 1.29 -1.83 0.76
C -0.90 -0.39 -0.10
H 1.89 0.82 2.16
H -1.42 -0.59 0.85
S -1.75 1.04 -0.81
H 0.46 1.74 1.62
H 0.11 1.03 -2.31
H -1.28 0.07 -2.94
H 0.26 0.21 2.51
H -1.07 -1.23 -0.77
SMILES: CP(C)C[S@](C)=O

44
C14H24O6
C 2.56 1.42 -0.38
C -1.40 -0.86 -0.42
O 4.32 2.76 0.56
H 2.53 -1.67 -0.72
H -5.62 -1.19 0.50
C 1.48 -1.40 -0.89
C -2.54 -2.78 0.38
H 2.00 3.36 0.37
H 1.44 -0.89 -1.85
H -0.23 2.79 0.34
H 0.79 -1.19 1.09
O -1.99 -0.92 -1.48
C 1.75 1.13 2.04
H -1.31 1.42 -1.50
O -4.75 -1.61 -1.27
H -2.12 -3.61 0.95
C 0.24 2.59 -0.62
C 2.10 0.44 0.73
C 4.04 1.66 -0.18
O 4.90 0.94 -0.60
C -0.30 1.26 -1.15
H 2.60 1.73 2.40
O -1.64 -1.68 0.61
C -3.94 -2.47 0.87
H 0.90 1.80 1.95
O 0.69 -2.56 -1.07
H 5.28 2.78 0.63
H 0.26 0.93 -2.02
H 2.51 0.90 -1.33
H 1.52 0.39 2.80
H 0.76 -3.09 -0.27
C -0.35 0.17 -0.08
H -3.88 -1.45 -1.67
H -0.71 0.63 0.85
C 0.99 -0.52 0.25
H 2.95 -0.22 0.92
H -0.10 3.39 -1.28
H -3.91 -2.22 1.93
H -2.53 -3.03 -0.68
C 1.77 2.73 -0.49
H -4.54 -3.37 0.75
C -4.62 -1.33 0.11
H -4.07 -0.40 0.27
H 2.16 3.26 -1.36
SMILES: C[C@H]1[C@H](CO)[C@H](C(=O)OCCCO)CCC[C@H]1C(=O)O

44
C14H24O6
C 0.37 -3.59 -1.24
C -0.27 3.18 0.22
H 0.26 0.97 -2.73
H -1.83 1.97 2.26
C 0.56 0.06 -0.82
O -0.13 -4.01 1.49
C 1.03 0.96 -1.96
C -1.70 3.67 0.34
H 1.64 -5.10 1.60
H -0.70 2.88 -1.86
H 1.85 2.85 -2.47
O 0.83 -2.29 -0.87
H -1.68 -1.25 0.17
C -1.27 -0.50 0.84
C 0.13 3.23 -1.25
H -2.75 4.96 1.17
H 0.72 -5.58 -0.58
C 1.37 2.41 -1.60
H -0.52 0.96 2.87
H 0.30 4.28 -1.52
C 1.21 -4.26 1.04
C 0.16 -1.26 -1.43
O -0.34 -1.10 1.74
H -0.69 -3.66 -1.02
H -0.29 -2.04 1.54
H 1.91 0.49 -2.41
O -1.81 4.73 1.16
H -0.15 -4.11 2.44
H 0.35 3.87 0.79
H -2.10 -0.09 1.41
H 0.50 -3.74 -2.31
H 2.19 -4.64 -0.80
H 1.82 -3.38 1.21
O -0.67 -1.41 -2.28
H 2.10 2.45 -0.79
C 1.17 -4.59 -0.44
C -0.75 1.86 2.30
H -0.35 2.72 2.84
H -1.40 0.97 -0.66
H 0.95 1.65 1.05
O -2.65 3.18 -0.22
H 1.38 -0.13 -0.13
C -0.62 0.62 0.02
C -0.13 1.80 0.90
SMILES: C[C@H]1[C@H](CO)[C@@H](C(=O)OCCCO)CCC[C@H]1C(=O)O